Relaxed molecules: calculated positions (Å); atoms in no particular order

atom x y z
C1 -0.622 -0.569 -2.470
H2 0.932 0.517 -3.387
C3 0.313 0.621 -2.495
O4 -1.565 -0.431 -3.423
H5 1.040 -1.824 2.837
C6 0.202 0.085 2.361
H7 0.318 -0.939 0.479
H8 -0.617 -1.615 3.382
C9 0.341 -1.108 3.272
H10 0.364 2.452 -0.688
H11 1.416 1.509 0.417
O12 -0.550 0.920 0.189
O13 1.160 0.685 -1.383
H14 0.704 -0.784 4.243
H15 -1.309 -0.718 1.085
O16 -0.538 -1.531 -1.759
C17 -0.344 -0.224 0.979
H18 -0.287 1.529 -2.605
C19 0.630 1.455 -0.332
H20 -2.100 -1.234 -3.399
O21 0.514 1.204 2.697

Bonds of each atom but hydrogen, with their lengths:
C1: C3 1.514, O4 1.348, O16 1.199
C3: C1 1.514, H2 1.091, O13 1.399, H18 1.094
O4: C1 1.348, H20 0.965
C6: C9 1.507, C17 1.518, O21 1.209
C9: H5 1.091, C6 1.507, H8 1.089, H14 1.086
O12: C17 1.405, C19 1.396
O13: C3 1.399, C19 1.407
O16: C1 1.199
C17: C6 1.518, H7 1.095, O12 1.405, H15 1.089
C19: H10 1.092, H11 1.087, O12 1.396, O13 1.407
O21: C6 1.209

Double bonds: C1=O16, C6=O21

SMILES: CC(=O)COCOCC(=O)O

Atoms in the order of the SMILES: C9, C6, O21, C17, O12, C19, O13, C3, C1, O16, O4

---

atom x y z
H1 -2.272 0.443 1.600
H2 -3.221 -0.533 0.469
S3 1.583 -0.912 0.063
O4 -1.284 -1.116 -1.156
H5 2.993 0.855 0.888
C6 0.150 0.207 0.243
H7 -0.527 -1.664 -1.387
H8 -0.250 0.781 -1.528
H9 3.811 -0.209 -0.271
O10 0.113 1.204 -0.739
C11 -2.345 0.103 0.568
C12 2.889 0.322 -0.054
H13 -2.465 0.971 -0.078
H14 0.230 0.713 1.204
H15 -0.968 -1.521 0.853
C16 -1.104 -0.666 0.184
H17 2.668 1.020 -0.855

Bonds of each atom but hydrogen, with their lengths:
S3: C6 1.827, C12 1.801
O4: H7 0.963, C16 1.425
C6: S3 1.827, O10 1.400, H14 1.089, C16 1.529
O10: C6 1.400, H8 0.966
C11: H1 1.089, H2 1.087, H13 1.089, C16 1.510
C12: S3 1.801, H5 1.087, H9 1.086, H17 1.085
C16: O4 1.425, C6 1.529, C11 1.510, H15 1.094

C6 [C@@H]: H14, O10, C16 clockwise seen from S3
C16 [C@@H]: H15, C11, O4 clockwise seen from C6

SMILES: CS[C@@H](O)[C@@H](C)O

Atoms in the order of the SMILES: C12, S3, C6, O10, C16, C11, O4

---

atom x y z
H1 0.483 -1.153 -1.485
C2 0.027 1.452 -0.155
C3 0.229 -1.720 -0.597
N4 3.134 -0.092 -1.012
C5 1.230 1.629 -0.764
H6 1.283 -0.628 0.887
C7 0.244 -0.849 0.647
H8 -2.525 -0.091 0.244
H9 -2.194 1.465 1.028
N10 -0.483 0.398 0.515
H11 -0.645 2.299 -0.189
C12 -1.871 0.431 0.941
H13 0.928 -2.544 -0.488
H14 1.417 2.596 -1.204
H15 -1.962 -0.041 1.918
Cl16 -1.388 -2.434 -0.880
H17 -0.182 -1.399 1.484
C18 2.275 0.679 -0.889

Bonds of each atom but hydrogen, with their lengths:
C2: C5 1.360, N10 1.349, H11 1.082
C3: H1 1.084, C7 1.519, H13 1.086, Cl16 1.790
N4: C18 1.161
C5: C2 1.360, H14 1.079, C18 1.418
C7: C3 1.519, H6 1.089, N10 1.449, H17 1.088
N10: C2 1.349, C7 1.449, C12 1.452
C12: H8 1.089, H9 1.087, N10 1.452, H15 1.089
Cl16: C3 1.790
C18: N4 1.161, C5 1.418

Double bond: C2=C5
Triple bond: N4#C18

C2=C5 Z: N10 and C18 on the same side

SMILES: CN(/C=C\C#N)CCCl

Atoms in the order of the SMILES: C12, N10, C2, C5, C18, N4, C7, C3, Cl16

---

atom x y z
C1 2.006 -2.276 -3.326
O2 0.694 0.066 3.064
H3 -4.406 0.292 3.525
C4 -2.435 0.477 2.811
H5 -1.217 -1.698 -2.411
O6 -0.361 0.069 -0.849
H7 1.064 0.627 0.549
H8 -0.504 2.078 1.758
H9 2.598 -2.902 -3.978
H10 1.935 3.877 -1.004
C11 -0.894 1.344 1.053
C12 -3.672 -0.015 2.795
C13 1.864 -0.509 -1.677
C14 -1.373 0.106 1.811
H15 -3.978 -0.736 2.050
H16 2.433 2.608 0.245
C17 -0.141 -1.606 -2.454
C18 0.480 -0.654 -1.644
H19 0.391 -2.181 3.173
H20 2.362 0.234 -1.075
C21 0.619 -2.409 -3.289
H22 3.690 -1.210 -2.540
O23 -0.357 -1.867 2.649
H24 -0.136 2.638 -1.439
C25 2.615 -1.327 -2.520
C26 1.710 2.959 -0.482
C27 0.586 2.286 -0.710
H28 -1.750 1.788 0.542
H29 -1.774 -0.630 1.117
H30 -2.142 1.197 3.568
C31 0.195 1.044 0.033
C32 -0.226 -0.531 2.565
H33 0.127 -3.145 -3.910

Bonds of each atom but hydrogen, with their lengths:
C1: H9 1.080, C21 1.394, C25 1.386
O2: C32 1.205
C4: C12 1.331, C14 1.505, H30 1.085
O6: C18 1.365, C31 1.427
C11: H8 1.090, C14 1.529, H28 1.091, C31 1.522
C12: H3 1.080, C4 1.331, H15 1.081
C13: C18 1.392, H20 1.078, C25 1.394
C14: C4 1.505, C11 1.529, H29 1.088, C32 1.513
C17: H5 1.081, C18 1.396, C21 1.386
C18: O6 1.365, C13 1.392, C17 1.396
C21: C1 1.394, C17 1.386, H33 1.081
O23: H19 0.966, C32 1.345
C25: C1 1.386, C13 1.394, H22 1.082
C26: H10 1.080, H16 1.084, C27 1.330
C27: H24 1.085, C26 1.330, C31 1.499
C31: O6 1.427, H7 1.093, C11 1.522, C27 1.499
C32: O2 1.205, C14 1.513, O23 1.345

Double bonds: O2=C32, C4=C12, C26=C27
Aromatic bonds: C1:C21, C1:C25, C13:C18, C13:C25, C17:C18, C17:C21

C31 [C@@H]: H7, C11, O6 clockwise seen from C27
C14 [C@H]: H29, C4, C32 anticlockwise seen from C11

SMILES: C=C[C@@H](C[C@H](C=C)C(=O)O)Oc1ccccc1

Atoms in the order of the SMILES: C26, C27, C31, C11, C14, C4, C12, C32, O2, O23, O6, C18, C13, C25, C1, C21, C17